Distorted molecules: calculated forces (nN, ±0.014) and positions (pm); atoms in the order of the SMILES, hydrogens last

**CC(=O)C[C@H](Br)CC[C@@H]1CO1**

Energy above the relaxed shape: 216 zJ

atom	Fx (nN)	Fy (nN)	Fz (nN)	x (pm)	y (pm)	z (pm)
C1	2.054	-3.740	0.531	84.0	133.2	241.4
C2	8.196	-3.185	7.460	-36.5	118.3	143.4
O3	-4.777	8.481	-5.706	-74.6	212.8	91.4
C4	-3.777	-7.271	2.786	-84.5	-14.2	129.1
C5	0.508	-0.219	-2.129	-190.8	-30.6	24.4
Br6	0.634	0.829	-0.085	-268.6	-214.5	33.3
C7	-7.557	3.228	-0.538	-136.5	-0.9	-117.0
C8	5.674	-1.588	-4.619	-24.7	-70.2	-169.8
C9	-1.750	-2.213	-0.770	113.2	-6.9	-137.7
C10	-0.649	-2.323	1.328	235.7	-86.8	-150.1
O11	0.760	0.613	-0.835	178.1	-52.8	-19.2
H12	0.125	1.098	-1.756	67.5	73.1	336.6
H13	-0.436	0.099	-0.488	108.0	235.4	269.4
H14	-2.794	1.524	1.119	178.5	83.3	193.3
H15	-0.174	1.193	-0.025	-5.8	-90.8	113.8
H16	1.499	1.621	-2.439	-131.8	-51.9	230.2
H17	0.086	0.143	0.523	-278.0	32.1	37.3
H18	0.429	-0.140	0.680	-125.4	108.0	-125.4
H19	1.105	-0.302	1.211	-224.3	-14.1	-187.1
H20	-0.044	1.100	2.851	-29.0	-82.8	-285.7
H21	0.584	-1.803	0.969	-27.7	-172.0	-140.1
H22	0.359	0.028	0.219	116.1	100.1	-156.3
H23	-0.136	-0.296	0.080	329.6	-36.8	-172.0
H24	0.081	3.123	-0.366	230.6	-200.5	-164.4

**CS(=O)(=O)[C@H](Cc1ccco1)N=O**

Energy above the relaxed shape: 159 zJ

atom	Fx (nN)	Fy (nN)	Fz (nN)	x (pm)	y (pm)	z (pm)
C1	-2.215	4.932	0.709	-303.8	14.2	184.0
S2	-3.167	2.667	-9.186	-247.0	-4.8	24.6
O3	1.195	-2.846	4.401	-287.4	107.0	-66.8
O4	0.218	-0.251	1.400	-281.8	-134.7	-26.1
C5	1.437	1.069	0.779	-72.8	7.7	29.0
C6	4.559	-3.832	1.754	-15.4	-22.3	-108.5
C7	-5.018	3.420	0.672	141.7	-7.3	-106.5
C8	-1.781	-0.448	-0.580	247.4	-90.8	-109.8
C9	1.659	-2.085	0.187	360.4	-4.6	-98.7
C10	-3.951	0.971	-0.563	318.7	120.0	-82.2
O11	2.533	-3.753	-0.135	178.1	127.9	-88.5
N12	1.326	-1.954	1.273	-31.7	-90.5	126.5
O13	-0.234	0.183	-0.492	18.1	-44.0	226.8
H14	-0.973	-2.774	-0.435	-267.3	117.0	220.9
H15	1.651	0.281	-0.042	-415.8	12.4	176.8
H16	1.108	-1.836	1.853	-273.0	-68.2	239.7
H17	0.004	0.886	-0.076	-45.2	105.1	66.4
H18	-0.839	1.812	-0.502	-27.6	-132.6	-125.4
H19	-0.602	0.570	-1.629	-62.0	42.6	-177.6
H20	0.816	1.171	0.238	235.3	-199.0	-124.2
H21	0.752	0.009	0.065	461.7	-37.2	-101.4
H22	1.521	1.805	0.308	362.0	214.1	-74.9

**COC(=O)[C@H]1C[C@@H]1C(N)=O**

Energy above the relaxed shape: 194 zJ

atom	Fx (nN)	Fy (nN)	Fz (nN)	x (pm)	y (pm)	z (pm)
C1	-0.045	0.016	-0.001	10.4	276.0	222.8
O2	0.002	-0.094	-0.119	66.8	186.3	126.5
C3	0.141	-0.433	0.593	0.0	71.0	112.6
O4	0.041	0.009	-0.130	-99.7	43.4	174.8
C5	1.661	3.641	-1.701	63.9	-16.9	12.2
C6	-7.342	-3.945	13.613	68.1	-158.2	19.5
C7	-1.226	1.157	-4.155	-30.2	-105.6	-66.9
C8	-0.467	0.921	-0.707	8.0	-129.1	-209.0
N9	0.020	-0.086	-0.095	-96.0	-135.7	-296.1
O10	-0.064	-0.079	-0.017	123.9	-140.7	-244.3
H11	0.018	-0.006	0.007	-90.8	303.3	194.2
H12	-0.004	-0.007	0.001	75.2	362.9	222.7
H13	0.005	0.000	-0.021	8.4	229.5	321.0
H14	-0.333	0.876	-0.399	149.5	21.8	-40.7
H15	4.690	-2.882	-2.319	142.8	-221.6	2.0
H16	2.729	1.468	-4.895	11.2	-196.0	129.4
H17	0.179	-0.526	0.369	-135.0	-95.4	-42.4
H18	0.027	-0.001	-0.014	-191.1	-132.3	-264.9
H19	-0.032	-0.026	-0.009	-76.1	-156.6	-392.2

**CC#CC(O)(O)Cc1ccc(N)cc1**

Energy above the relaxed shape: 1847 zJ

atom	Fx (nN)	Fy (nN)	Fz (nN)	x (pm)	y (pm)	z (pm)
C1	6.809	10.414	-4.278	-433.1	149.3	-302.0
C2	16.220	-0.822	12.191	-333.7	113.8	-215.7
C3	-12.459	0.786	-11.229	-232.5	112.2	-129.7
C4	-6.536	-12.577	1.439	-120.9	91.8	-45.6
O5	13.206	8.260	0.988	-92.0	179.5	34.5
O6	5.715	-0.742	3.528	-178.8	-23.1	48.8
C7	2.485	-8.191	-0.239	-7.4	29.5	-104.4
C8	-3.877	-0.698	1.069	100.7	-33.7	-11.6
C9	4.074	1.131	0.214	108.3	-166.0	38.7
C10	-24.288	-20.087	-15.719	216.3	-204.7	133.3
C11	8.163	-15.249	12.523	288.3	-121.8	182.9
N12	8.170	-5.777	10.924	379.0	-168.8	261.3
C13	-5.266	37.437	-11.290	292.4	-13.6	143.4
C14	7.366	7.632	-0.501	178.9	45.4	60.4
H15	-3.360	-9.362	-7.600	-447.2	81.0	-365.0
H16	-7.891	2.920	3.606	-506.1	176.1	-244.0
H17	-1.628	-2.930	4.524	-395.8	238.2	-387.5
H18	-8.748	3.606	6.503	-152.4	210.3	87.4
H19	-6.343	1.292	-4.990	-87.8	-42.1	119.3
H20	3.946	4.718	-4.157	32.7	99.0	-162.6
H21	0.001	0.180	0.401	-43.2	-47.8	-173.6
H22	-1.136	-3.144	0.022	44.5	-227.2	-16.9
H23	2.391	4.616	1.307	197.1	-323.7	141.0
H24	0.514	4.575	-1.813	362.1	-267.2	305.7
H25	0.588	-1.392	-0.110	404.4	-98.4	331.1
H26	0.712	-0.613	-0.504	346.5	66.8	193.9
H27	1.171	-5.981	3.196	172.7	170.8	17.9

**CN(C)[C@H]1CC[C@H]1F**

Energy above the relaxed shape: 41 zJ

atom	Fx (nN)	Fy (nN)	Fz (nN)	x (pm)	y (pm)	z (pm)
C1	-0.207	-0.166	0.627	-181.4	53.7	-78.1
N2	0.778	-0.264	1.206	-78.7	41.2	24.3
C3	-7.035	0.787	-7.044	-137.8	2.6	155.7
C4	0.004	0.087	-0.106	19.3	-58.3	-14.4
C5	0.034	-0.022	0.036	106.8	-11.3	-133.7
C6	0.007	-0.068	-0.019	209.7	44.8	-32.8
C7	0.011	-0.012	-0.090	150.5	-52.9	67.5
F8	-0.017	0.000	0.019	147.3	-13.8	199.6
H9	0.059	-0.012	0.088	-138.5	84.4	-173.1
H10	-0.009	-0.010	-0.005	-253.2	129.5	-47.2
H11	-0.016	-0.011	-0.020	-235.7	-40.9	-93.5
H12	1.256	-0.855	0.354	-217.1	79.1	175.5
H13	4.118	-0.346	4.235	-70.8	-4.1	229.2
H14	1.013	0.842	0.728	-195.9	-93.3	139.7
H15	0.004	-0.013	-0.005	-26.4	-158.1	-23.4
H16	-0.006	0.007	-0.015	61.9	59.8	-202.1
H17	0.021	-0.002	-0.021	145.8	-95.9	-189.8
H18	0.014	0.004	0.004	315.6	36.6	-55.5
H19	-0.020	0.036	0.003	184.1	146.5	-4.8
H20	-0.009	0.019	0.021	200.2	-149.9	63.5

**C=CCC(=O)[C@H](O)OC(C)=O**

Energy above the relaxed shape: 1358 zJ

atom	Fx (nN)	Fy (nN)	Fz (nN)	x (pm)	y (pm)	z (pm)
C1	-23.090	9.270	12.247	-220.8	144.6	204.5
C2	14.513	15.624	-5.975	-124.0	94.1	158.7
C3	-8.085	-22.515	-3.367	-93.9	-21.2	118.5
C4	-8.418	-2.399	-9.478	-115.9	-71.6	-19.2
O5	7.799	4.712	5.602	-216.6	-144.5	-69.7
C6	-1.507	-14.713	-2.956	-35.5	1.5	-136.1
O7	6.056	5.286	4.427	-95.2	-27.0	-267.3
O8	-4.832	1.982	-1.108	105.1	-78.5	-121.4
C9	-12.108	16.592	2.428	199.6	-14.2	-58.1
C10	11.404	-8.004	3.652	320.8	-61.9	-77.3
O11	1.667	-9.876	-2.502	175.0	110.9	-9.0
H12	3.374	2.060	-1.354	-313.4	76.1	241.1
H13	2.447	-4.759	-1.997	-251.8	259.3	235.7
H14	-1.585	-3.024	1.650	-48.2	179.8	118.0
H15	2.886	4.315	-2.603	-171.7	-118.1	184.5
H16	9.991	-3.136	2.945	-9.6	-60.1	141.4
H17	1.873	9.798	1.083	-44.5	91.7	-103.0
H18	-2.774	-3.794	0.975	-148.8	-99.5	-249.4
H19	0.978	1.362	-0.167	342.9	-87.3	-180.3
H20	-0.654	0.264	-0.640	322.0	-166.0	-34.9
H21	0.062	0.954	-2.860	391.3	-23.5	0.7